**Effects of one substituent (calculated, gas phase, 298.15 K, from a machine-learned potential, ±0.5 kcal/mol)**

Bond dissociation enthalpy

{"substituent": "amino", "molecule": "CS(=O)(=O)c1cccc2cc(N)[nH]c12", "product": "CS(=O)(=O)c1cccc2c1[N]C(N)=C2 + [H]", "bond_dissociation_enthalpy_kcal_per_mol": 87.6}
{"substituent": "methoxy", "molecule": "COc1cc2cccc(S(C)(=O)=O)c2[nH]1", "product": "COC1=Cc2cccc(S(C)(=O)=O)c2[N]1 + [H]", "bond_dissociation_enthalpy_kcal_per_mol": 88.8}
{"substituent": "acetoxy", "molecule": "CC(=O)Oc1cc2cccc(S(C)(=O)=O)c2[nH]1", "product": "CC(=O)OC1=Cc2cccc(S(C)(=O)=O)c2[N]1 + [H]", "bond_dissociation_enthalpy_kcal_per_mol": 93.9}
{"substituent": "cyclopropyl", "molecule": "CS(=O)(=O)c1cccc2cc(C3CC3)[nH]c12", "product": "CS(=O)(=O)c1cccc2c1[N]C(C1CC1)=C2 + [H]", "bond_dissociation_enthalpy_kcal_per_mol": 94.8}
{"substituent": "carbamoyl", "molecule": "CS(=O)(=O)c1cccc2cc(C(N)=O)[nH]c12", "product": "CS(=O)(=O)c1cccc2c1[N]C(C(N)=O)=C2 + [H]", "bond_dissociation_enthalpy_kcal_per_mol": 96.5}
{"substituent": "tert-butyl", "molecule": "CC(C)(C)c1cc2cccc(S(C)(=O)=O)c2[nH]1", "product": "CC(C)(C)C1=Cc2cccc(S(C)(=O)=O)c2[N]1 + [H]", "bond_dissociation_enthalpy_kcal_per_mol": 96.8}
{"substituent": "isopropyl", "molecule": "CC(C)c1cc2cccc(S(C)(=O)=O)c2[nH]1", "product": "CC(C)C1=Cc2cccc(S(C)(=O)=O)c2[N]1 + [H]", "bond_dissociation_enthalpy_kcal_per_mol": 97.1}
{"substituent": "vinyl", "molecule": "C=Cc1cc2cccc(S(C)(=O)=O)c2[nH]1", "product": "C=CC1=Cc2cccc(S(C)(=O)=O)c2[N]1 + [H]", "bond_dissociation_enthalpy_kcal_per_mol": 97.2}
{"substituent": "hydroxymethyl", "molecule": "CS(=O)(=O)c1cccc2cc(CO)[nH]c12", "product": "CS(=O)(=O)c1cccc2c1[N]C(CO)=C2 + [H]", "bond_dissociation_enthalpy_kcal_per_mol": 97.7}
{"substituent": "aminomethyl", "molecule": "CS(=O)(=O)c1cccc2cc(CN)[nH]c12", "product": "CS(=O)(=O)c1cccc2c1[N]C(CN)=C2 + [H]", "bond_dissociation_enthalpy_kcal_per_mol": 97.7}
{"substituent": "H", "molecule": "CS(=O)(=O)c1cccc2cc[nH]c12", "product": "CS(=O)(=O)c1cccc2c1[N]C=C2 + [H]", "bond_dissociation_enthalpy_kcal_per_mol": 98.6}
{"substituent": "trifluoromethyl", "molecule": "CS(=O)(=O)c1cccc2cc(C(F)(F)F)[nH]c12", "product": "CS(=O)(=O)c1cccc2c1[N]C(C(F)(F)F)=C2 + [H]", "bond_dissociation_enthalpy_kcal_per_mol": 99.4}

{"substituent": "acetyl", "molecule": "COP(=O)(OC)OCCCCC(C)=O", "product": "COP(=O)(OC)OCCC[CH]C(C)=O + [H]", "bond_dissociation_enthalpy_kcal_per_mol": 90.0}
{"substituent": "cyano", "molecule": "COP(=O)(OC)OCCCCC#N", "product": "COP(=O)(OC)OCCC[CH]C#N + [H]", "bond_dissociation_enthalpy_kcal_per_mol": 93.3}
{"substituent": "mercapto", "molecule": "COP(=O)(OC)OCCCCS", "product": "COP(=O)(OC)OCCC[CH]S + [H]", "bond_dissociation_enthalpy_kcal_per_mol": 94.6}
{"substituent": "chloro", "molecule": "COP(=O)(OC)OCCCCCl", "product": "COP(=O)(OC)OCCC[CH]Cl + [H]", "bond_dissociation_enthalpy_kcal_per_mol": 97.4}
{"substituent": "acetoxy", "molecule": "COP(=O)(OC)OCCCCOC(C)=O", "product": "COP(=O)(OC)OCCC[CH]OC(C)=O + [H]", "bond_dissociation_enthalpy_kcal_per_mol": 97.9}
{"substituent": "trifluoromethyl", "molecule": "COP(=O)(OC)OCCCCC(F)(F)F", "product": "COP(=O)(OC)OCCC[CH]C(F)(F)F + [H]", "bond_dissociation_enthalpy_kcal_per_mol": 101.1}
{"substituent": "H", "molecule": "CCCCOP(=O)(OC)OC", "product": "[CH2]CCCOP(=O)(OC)OC + [H]", "bond_dissociation_enthalpy_kcal_per_mol": 101.3}

Deprotonation enthalpy

{"substituent": "nitro", "molecule": "COC(=O)c1cccc(NC[N+](=O)[O-])c1", "product": "COC(=O)c1cccc([N-]C[N+](=O)[O-])c1", "deprotonation_enthalpy_kcal_per_mol": 344.9}
{"substituent": "trifluoromethyl", "molecule": "COC(=O)c1cccc(NCC(F)(F)F)c1", "product": "COC(=O)c1cccc([N-]CC(F)(F)F)c1", "deprotonation_enthalpy_kcal_per_mol": 347.9}
{"substituent": "hydroxymethyl", "molecule": "COC(=O)c1cccc(NCCO)c1", "product": "COC(=O)c1cccc([N-]CCO)c1", "deprotonation_enthalpy_kcal_per_mol": 350.4}
{"substituent": "formyl", "molecule": "COC(=O)c1cccc(NCC=O)c1", "product": "COC(=O)c1cccc([N-]CC=O)c1", "deprotonation_enthalpy_kcal_per_mol": 351.7}
{"substituent": "acetamido", "molecule": "COC(=O)c1cccc(NCNC(C)=O)c1", "product": "COC(=O)c1cccc([N-]CNC(C)=O)c1", "deprotonation_enthalpy_kcal_per_mol": 353.1}
{"substituent": "acetoxy", "molecule": "COC(=O)c1cccc(NCOC(C)=O)c1", "product": "COC(=O)c1cccc([N-]COC(C)=O)c1", "deprotonation_enthalpy_kcal_per_mol": 353.2}
{"substituent": "tert-butyl", "molecule": "COC(=O)c1cccc(NCC(C)(C)C)c1", "product": "COC(=O)c1cccc([N-]CC(C)(C)C)c1", "deprotonation_enthalpy_kcal_per_mol": 355.5}
{"substituent": "isopropyl", "molecule": "COC(=O)c1cccc(NCC(C)C)c1", "product": "COC(=O)c1cccc([N-]CC(C)C)c1", "deprotonation_enthalpy_kcal_per_mol": 357.4}
{"substituent": "cyclopropyl", "molecule": "COC(=O)c1cccc(NCC2CC2)c1", "product": "COC(=O)c1cccc([N-]CC2CC2)c1", "deprotonation_enthalpy_kcal_per_mol": 357.4}
{"substituent": "ethyl", "molecule": "CCCNc1cccc(C(=O)OC)c1", "product": "CCC[N-]c1cccc(C(=O)OC)c1", "deprotonation_enthalpy_kcal_per_mol": 358.1}
{"substituent": "methyl", "molecule": "CCNc1cccc(C(=O)OC)c1", "product": "CC[N-]c1cccc(C(=O)OC)c1", "deprotonation_enthalpy_kcal_per_mol": 358.9}
{"substituent": "H", "molecule": "CNc1cccc(C(=O)OC)c1", "product": "C[N-]c1cccc(C(=O)OC)c1", "deprotonation_enthalpy_kcal_per_mol": 360.0}